**Reaction enthalpies from bond strengths (calculated, gas phase, 298.15 K, bond dissociation enthalpies in kcal/mol, machine-learned potential, ±0.5 kcal/mol)**

O=C(O)C(=CF)C1CC1 + S -> FC=C(S)C1CC1 + O=CO: ΔH 9.8 kcal/mol
  broken: C-C in O=C(O)C(=CF)C1CC1 103.1, S-H in S 90.9
  formed: C-S in FC=C(S)C1CC1 85.8, C-H in O=CO 98.4